**Bonds broken and formed, computed (isolated molecules, 298.15 K, bond dissociation enthalpies in kcal/mol, ±0.4 kcal/mol)**

ClCBr + water, O → OCBr + hydrogen chloride, Cl; broken C-Cl in ClCBr 79.5, O-H in water, O 118.6; formed C-O in OCBr 95.0, Cl-H in hydrogen chloride, Cl 103.0; ΔH 198.1 - 198.0 = 0.1 kcal/mol